Calculated positions (nm) and forces (kJ/mol/nm, ±9), distorted molecules. Atoms in the order of the SMILES, hydrogens last

CC(=O)CC#CCO:

Energy above the relaxed shape: 663.5 kJ/mol

atom x y z Fx Fy Fz
C1 -0.0011 0.1581 -0.1709 -15579 -3416 -6166
C2 0.1057 0.1514 -0.1096 15826 120 4122
O3 0.1890 0.2481 -0.1001 -2403 -2782 451
C4 0.1587 -0.0023 -0.0681 616 7376 6935
C5 0.0643 -0.0503 0.0276 -6009 -5574 4363
C6 -0.0244 -0.1147 0.1052 13391 9196 -10672
C7 -0.1184 -0.1804 0.1560 -8259 -7906 4495
O8 -0.2015 -0.1040 0.2360 -192 3851 3686
H9 -0.0451 0.0675 -0.2531 1795 1512 2663
H10 -0.0428 0.2324 -0.2279 311 2794 -789
H11 -0.0815 0.1475 -0.0867 754 -241 -1129
H12 0.2044 -0.0545 -0.1381 1287 -2581 -3273
H13 0.2528 0.0406 0.0110 -2019 -1283 -2308
H14 -0.1991 -0.2504 0.0887 2221 2014 1132
H15 -0.0789 -0.2545 0.2281 244 -512 -578
H16 -0.1439 -0.0416 0.3060 -1985 -2568 -2931

[N-]=[N+]=CC(=O)CF:

Energy above the relaxed shape: 43.2 kJ/mol

atom x y z Fx Fy Fz
N1 0.0894 -0.1550 -0.1962 1222 -1757 -436
N2 0.0350 -0.0685 -0.1528 -2891 3966 323
C3 -0.0414 0.0416 -0.1202 2234 -2176 2925
C4 -0.0468 0.0785 0.0247 416 -2372 -734
O5 -0.1092 0.1709 0.0680 -97 562 43
C6 0.0255 -0.0261 0.1195 1321 3604 291
F7 0.0107 0.0176 0.2500 2 -236 -399
H8 -0.0903 0.0970 -0.1918 -629 629 -1692
H9 0.1345 -0.0234 0.0969 -609 -161 48
H10 -0.0107 -0.1220 0.1133 -969 -2060 -371